Enthalpies of homolysis, calculated (isolated molecules, 298.15 K, some bonds left out, from a machine-learned potential, ±2 kJ/mol):

NCCC(=O)C=CO

bond: radicals formed, enthalpy of homolysis (kJ/mol)
C-O: [CH]=CC(=O)CCN + hydroxyl radical ([OH]), 499
C-H: NCCC(=O)[C]=CO + hydrogen atom ([H]), 487
C-C: NCC[C]=O + [CH]=CO, 451
N-H: [NH]CCC(=O)C=CO + hydrogen atom ([H]), 423
O-H: NCCC(=O)C=C[O] + hydrogen atom ([H]), 395
C-H: NC[CH]C(=O)C=CO + hydrogen atom ([H]), 389
C-H: N[CH]CC(=O)C=CO + hydrogen atom ([H]), 385
C-C: [CH2]CN + O=[C]C=CO, 375
C-N: amino radical ([NH2]) + [CH2]CC(=O)C=CO, 363
C-C: [CH2]N + [CH2]C(=O)C=CO, 325

Nc1ccc(C(O)=CC(=O)CC(=O)O)cc1

C-H: Nc1ccc(C(O)=[C]C(=O)CC(=O)O)cc1 + hydrogen atom ([H]), 486
C-O: Nc1ccc([C]=CC(=O)CC(=O)O)cc1 + hydroxyl radical ([OH]), 476
C-C: [CH]=C(O)c1ccc(N)cc1 + O=[C]CC(=O)O, 476
C-H: Nc1[c]cc(C(O)=CC(=O)CC(=O)O)cc1 + hydrogen atom ([H]), 476
C-H: Nc1c[c]c(C(O)=CC(=O)CC(=O)O)cc1 + hydrogen atom ([H]), 468
O-H: Nc1ccc(C(O)=CC(=O)CC([O])=O)cc1 + hydrogen atom ([H]), 463
C-O: Nc1ccc(C(O)=CC(=O)C[C]=O)cc1 + hydroxyl radical ([OH]), 461
C-N: amino radical ([NH2]) + O=C(O)CC(=O)C=C(O)c1cc[c]cc1, 447
O-H: Nc1ccc(C([O])=CC(=O)CC(=O)O)cc1 + hydrogen atom ([H]), 395
C-H: Nc1ccc(C(O)=CC(=O)[CH]C(=O)O)cc1 + hydrogen atom ([H]), 387
N-H: [NH]c1ccc(C(O)=CC(=O)CC(=O)O)cc1 + hydrogen atom ([H]), 387
C-C: [CH2]C(=O)C=C(O)c1ccc(N)cc1 + O=[C]O, 359
C-C: Nc1ccc(C(O)=C[C]=O)cc1 + [CH2]C(=O)O, 350

Nc1ccc(CC(=O)C=C(O)C(F)F)cc1

C-O: Nc1ccc(CC(=O)C=[C]C(F)F)cc1 + hydroxyl radical ([OH]), 503
C-H: Nc1ccc(CC(=O)[C]=C(O)C(F)F)cc1 + hydrogen atom ([H]), 491
C-H: Nc1[c]cc(CC(=O)C=C(O)C(F)F)cc1 + hydrogen atom ([H]), 474
C-H: Nc1c[c]c(CC(=O)C=C(O)C(F)F)cc1 + hydrogen atom ([H]), 471
C-C: Nc1ccc(C[C]=O)cc1 + [CH]=C(O)C(F)F, 453
C-F: Nc1ccc(CC(=O)C=C(O)[CH]F)cc1 + fluorine atom ([F]), 443
C-N: amino radical ([NH2]) + O=C(C=C(O)C(F)F)Cc1cc[c]cc1, 438
C-C: Nc1cc[c]cc1 + [CH2]C(=O)C=C(O)C(F)F, 409
O-H: Nc1ccc(CC(=O)C=C([O])C(F)F)cc1 + hydrogen atom ([H]), 400
C-H: Nc1ccc(CC(=O)C=C(O)[C](F)F)cc1 + hydrogen atom ([H]), 389
N-H: [NH]c1ccc(CC(=O)C=C(O)C(F)F)cc1 + hydrogen atom ([H]), 381
C-H: Nc1ccc([CH]C(=O)C=C(O)C(F)F)cc1 + hydrogen atom ([H]), 333
C-C: [CH2]c1ccc(N)cc1 + O=[C]C=C(O)C(F)F, 320

Nc1ccc(CC(=O)C=CO)cc1

C-O: [CH]=CC(=O)Cc1ccc(N)cc1 + hydroxyl radical ([OH]), 500
C-H: Nc1ccc(CC(=O)[C]=CO)cc1 + hydrogen atom ([H]), 487
C-H: Nc1[c]cc(CC(=O)C=CO)cc1 + hydrogen atom ([H]), 474
C-H: Nc1c[c]c(CC(=O)C=CO)cc1 + hydrogen atom ([H]), 471
C-C: Nc1ccc(C[C]=O)cc1 + [CH]=CO, 451
C-N: amino radical ([NH2]) + O=C(C=CO)Cc1cc[c]cc1, 437
C-C: Nc1cc[c]cc1 + [CH2]C(=O)C=CO, 408
O-H: Nc1ccc(CC(=O)C=C[O])cc1 + hydrogen atom ([H]), 393
N-H: [NH]c1ccc(CC(=O)C=CO)cc1 + hydrogen atom ([H]), 380
C-H: Nc1ccc([CH]C(=O)C=CO)cc1 + hydrogen atom ([H]), 335
C-C: [CH2]c1ccc(N)cc1 + O=[C]C=CO, 314

O=C(C=C(O)Br)CCc1ccccc1

C-H: O=C([C]=C(O)Br)CCc1ccccc1 + hydrogen atom ([H]), 495
C-O: O=C(C=[C]Br)CCc1ccccc1 + hydroxyl radical ([OH]), 494
C-H: O=C(C=C(O)Br)CCc1cc[c]cc1 + hydrogen atom ([H]), 473
C-H: O=C(C=C(O)Br)CCc1c[c]ccc1 + hydrogen atom ([H]), 471
C-H: O=C(C=C(O)Br)CCc1[c]cccc1 + hydrogen atom ([H]), 470
C-C: O=[C]CCc1ccccc1 + [CH]=C(O)Br, 456
C-C: [CH2]CC(=O)C=C(O)Br + phenyl radical ([c]1ccccc1), 432
C-H: O=C([CH]Cc1ccccc1)C=C(O)Br + hydrogen atom ([H]), 381
C-C: O=[C]C=C(O)Br + [CH2]Cc1ccccc1, 379
C-H: O=C(C=C(O)Br)C[CH]c1ccccc1 + hydrogen atom ([H]), 371
O-H: [O]C(Br)=CC(=O)CCc1ccccc1 + hydrogen atom ([H]), 369
C-C: [CH2]C(=O)C=C(O)Br + benzyl radical ([CH2]c1ccccc1), 301

O=C(C=C(O)Br)Cc1ccco1

C-H: O=C(C=C(O)Br)Cc1cc[c]o1 + hydrogen atom ([H]), 503
C-H: O=C(C=C(O)Br)Cc1c[c]co1 + hydrogen atom ([H]), 503
C-H: O=C(C=C(O)Br)Cc1[c]cco1 + hydrogen atom ([H]), 503
C-O: O=C(C=[C]Br)Cc1ccco1 + hydroxyl radical ([OH]), 497
C-H: O=C([C]=C(O)Br)Cc1ccco1 + hydrogen atom ([H]), 494
C-C: O=[C]Cc1ccco1 + [CH]=C(O)Br, 460
C-C: [CH2]C(=O)C=C(O)Br + [c]1ccco1, 441
O-H: [O]C(Br)=CC(=O)Cc1ccco1 + hydrogen atom ([H]), 368
C-H: O=C([CH]c1ccco1)C=C(O)Br + hydrogen atom ([H]), 336
C-C: O=[C]C=C(O)Br + [CH2]c1ccco1, 309

O=C(C=C(O)C(F)(F)F)CCCO

C-O: O=C(C=[C]C(F)(F)F)CCCO + hydroxyl radical ([OH]), 503
C-H: O=C([C]=C(O)C(F)(F)F)CCCO + hydrogen atom ([H]), 491
C-F: O=C(C=C(O)[C](F)F)CCCO + fluorine atom ([F]), 487
C-C: O=[C]CCCO + [CH]=C(O)C(F)(F)F, 451
O-H: [O]CCCC(=O)C=C(O)C(F)(F)F + hydrogen atom ([H]), 439
C-H: O=C(C=C(O)C(F)(F)F)C[CH]CO + hydrogen atom ([H]), 415
O-H: [O]C(=CC(=O)CCCO)C(F)(F)F + hydrogen atom ([H]), 406
C-H: O=C(C=C(O)C(F)(F)F)CC[CH]O + hydrogen atom ([H]), 399
C-O: [CH2]CCC(=O)C=C(O)C(F)(F)F + hydroxyl radical ([OH]), 398
C-C: O=[C]C=C(O)C(F)(F)F + [CH2]CCO, 381
C-H: O=C([CH]CCO)C=C(O)C(F)(F)F + hydrogen atom ([H]), 380
C-C: [CH2]CC(=O)C=C(O)C(F)(F)F + [CH2]O, 365
C-C: [CH2]C(=O)C=C(O)C(F)(F)F + [CH2]CO, 354